Conformers (computed, isolated molecules, atoms numbered as in the SMILES, hydrogens last, machine-learned potential, ±0.1 kcal/mol)

OCCc1cc(-c2ccco2)on1

conformer: shape | ΔE (kcal/mol)
1: H14-O1-C2-C3 66°; O1-C2-C3-C4 -65°; C2-C3-C4-C5 -172°; C5-C6-C7-C8 -178°; hydrogen bond O1-H···N13 2.15 Å | 0.00
2: H14-O1-C2-C3 -71°; O1-C2-C3-C4 63°; C2-C3-C4-C5 -78°; C5-C6-C7-C8 -179° | 1.71
3: H14-O1-C2-C3 66°; O1-C2-C3-C4 -64°; C2-C3-C4-C5 -171°; C5-C6-C7-C8 12°; hydrogen bond O1-H···N13 2.14 Å | 1.84
4: H14-O1-C2-C3 67°; O1-C2-C3-C4 177°; C2-C3-C4-C5 -69°; C5-C6-C7-C8 179° | 2.49

CP(C)c1c(NC(=O)c2ccc[nH]2)ccc2ncnnc12

1: C1-P2-C4-C5 127°; C4-C5-N6-C7 -180°; C5-N6-C7-O8 1°; N6-C7-C9-C10 0° | 0.00
2: C1-P2-C4-C5 -127°; C4-C5-N6-C7 178°; C5-N6-C7-O8 3°; N6-C7-C9-C10 -171° | 4.80

OCc1cocc1C1CC1

1: H11-O1-C2-C3 52°; O1-C2-C3-C4 -114°; C6-C7-C8-C9 -92° | 0.00
2: H11-O1-C2-C3 -54°; O1-C2-C3-C4 -114°; C6-C7-C8-C9 22° | 0.38
3: H11-O1-C2-C3 -48°; O1-C2-C3-C4 111°; C6-C7-C8-C9 -20° | 0.68
4: H11-O1-C2-C3 -60°; O1-C2-C3-C4 -12°; C6-C7-C8-C9 -25° | 1.19
5: H11-O1-C2-C3 180°; O1-C2-C3-C4 1°; C6-C7-C8-C9 -99° | 1.59